**Deprotonation enthalpies of C=Cc1nc2ccc(-c3ccccc3)cc2[nH]1 (computed, gas phase, 298.15 K, from a machine-learned potential, ±3 kJ/mol)**

ion formed                      atom  deprotonation enthalpy (kJ/mol)
C=Cc1nc2ccc(-c3ccccc3)cc2[n-]1  N     1403